**Effects of one substituent, calculated (gas phase, 298.15 K, ±3 kJ/mol)**

**Bond dissociation enthalpy**

substituent: molecule; product; bond dissociation enthalpy (kJ/mol)
oxiranyl: O=C(Cc1ccco1)SCC1CO1; O=C([CH]c1ccco1)SCC1CO1 + [H]; 326
4-pyridyl: O=C(Cc1ccco1)SCc1ccncc1; O=C([CH]c1ccco1)SCc1ccncc1 + [H]; 326
phenyl: O=C(Cc1ccco1)SCc1ccccc1; O=C([CH]c1ccco1)SCc1ccccc1 + [H]; 328
H: CSC(=O)Cc1ccco1; CSC(=O)[CH]c1ccco1 + [H]; 330
cyclopropyl: O=C(Cc1ccco1)SCC1CC1; O=C([CH]c1ccco1)SCC1CC1 + [H]; 333
2-oxopropyl: CC(=O)CCSC(=O)Cc1ccco1; CC(=O)CCSC(=O)[CH]c1ccco1 + [H]; 334

substituent: molecule; product; bond dissociation enthalpy (kJ/mol)
H: CC(=O)OC(=O)CC(N)=O; CC(=O)O[C]=O + [CH2]C(N)=O; 359
fluoromethyl: NC(=O)CC(=O)OC(=O)CCF; [CH2]C(N)=O + O=[C]OC(=O)CCF; 361
isopropyl: CC(C)CC(=O)OC(=O)CC(N)=O; CC(C)CC(=O)O[C]=O + [CH2]C(N)=O; 362
acetoxy: CC(=O)OCC(=O)OC(=O)CC(N)=O; CC(=O)OCC(=O)O[C]=O + [CH2]C(N)=O; 368
trifluoromethoxy: NC(=O)CC(=O)OC(=O)COC(F)(F)F; [CH2]C(N)=O + O=[C]OC(=O)COC(F)(F)F; 368
acetamido: CC(=O)NCC(=O)OC(=O)CC(N)=O; CC(=O)NCC(=O)O[C]=O + [CH2]C(N)=O; 369

**Deprotonation enthalpy**

substituent: molecule; product; deprotonation enthalpy (kJ/mol)
cyano: N#Cc1cccc(NC(=O)Cc2ccccc2)c1; N#Cc1cccc(NC(=O)[CH-]c2ccccc2)c1; 1454
mercapto: O=C(Cc1ccccc1)Nc1cccc(S)c1; O=C([CH-]c1ccccc1)Nc1cccc(S)c1; 1462
formyl: O=Cc1cccc(NC(=O)Cc2ccccc2)c1; O=Cc1cccc(NC(=O)[CH-]c2ccccc2)c1; 1463
methoxy: COc1cccc(NC(=O)Cc2ccccc2)c1; COc1cccc(NC(=O)[CH-]c2ccccc2)c1; 1465
bromo: O=C(Cc1ccccc1)Nc1cccc(Br)c1; O=C([CH-]c1ccccc1)Nc1cccc(Br)c1; 1465
chloro: O=C(Cc1ccccc1)Nc1cccc(Cl)c1; O=C([CH-]c1ccccc1)Nc1cccc(Cl)c1; 1470
hydroxymethyl: O=C(Cc1ccccc1)Nc1cccc(CO)c1; O=C([CH-]c1ccccc1)Nc1cccc(CO)c1; 1470
ethynyl: C#Cc1cccc(NC(=O)Cc2ccccc2)c1; C#Cc1cccc(NC(=O)[CH-]c2ccccc2)c1; 1472
methyl: Cc1cccc(NC(=O)Cc2ccccc2)c1; Cc1cccc(NC(=O)[CH-]c2ccccc2)c1; 1472
fluoro: O=C(Cc1ccccc1)Nc1cccc(F)c1; O=C([CH-]c1ccccc1)Nc1cccc(F)c1; 1472
methylthio: CSc1cccc(NC(=O)Cc2ccccc2)c1; CSc1cccc(NC(=O)[CH-]c2ccccc2)c1; 1475
vinyl: C=Cc1cccc(NC(=O)Cc2ccccc2)c1; C=Cc1cccc(NC(=O)[CH-]c2ccccc2)c1; 1476
aminomethyl: NCc1cccc(NC(=O)Cc2ccccc2)c1; NCc1cccc(NC(=O)[CH-]c2ccccc2)c1; 1477
hydroxy: O=C(Cc1ccccc1)Nc1cccc(O)c1; O=C([CH-]c1ccccc1)Nc1cccc(O)c1; 1477
H: O=C(Cc1ccccc1)Nc1ccccc1; O=C([CH-]c1ccccc1)Nc1ccccc1; 1478
ethyl: CCc1cccc(NC(=O)Cc2ccccc2)c1; CCc1cccc(NC(=O)[CH-]c2ccccc2)c1; 1484
amino: Nc1cccc(NC(=O)Cc2ccccc2)c1; Nc1cccc(NC(=O)[CH-]c2ccccc2)c1; 1487